Electron affinities of radicals, calculated (gas phase, 298.15 K, machine-learned potential, ±0.5 kcal/mol):

| radical | anion | electron affinity (kcal/mol) |
| --- | --- | --- |
| CC(C[NH])CC(F)(F)F | CC(C[NH-])CC(F)(F)F | 26.8 |
| FC(F)C1C[N]1 | FC(F)C1C[N-]1 | 34.5 |
| CC[C](Cl)C(=O)OC | CC[C-](Cl)C(=O)OC | 40.3 |